# Computed electron affinities of radicals (isolated molecules, 298.15 K, ±1.8 kJ/mol)

| radical | anion | electron affinity (kJ/mol) |
| --- | --- | --- |
| [CH2]S(=O)(=O)C=CC(=O)O | [CH2-]S(=O)(=O)C=CC(=O)O | 294.6 |
| CS(=O)(=O)C=CC([O])=O | CS(=O)(=O)C=CC(=O)[O-] | 398.8 |
| [O]C(=O)CCS | O=C([O-])CCS | 358.0 |
| O=C(O)[CH]CS | O=C(O)[CH-]CS | 202.1 |
| O=C(O)CC[S] | O=C(O)CC[S-] | 280.9 |